**Bonds broken and formed (calculated, gas phase, 298.15 K, bond dissociation enthalpies in kJ/mol, ±3 kJ/mol)**

CN(C)COC(COC(F)(F)F)c1nnon1 + N -> NOC(F)(F)F + CC(OCN(C)C)c1nnon1
Broken: O-C in CN(C)COC(COC(F)(F)F)c1nnon1 411, N-H in N 449
Formed: O-N in NOC(F)(F)F 279, C-H in CC(OCN(C)C)c1nnon1 434
ΔH = 860 - 713 = 147 kJ/mol